Interaction energies (calculated, gas phase, molecules kept rigid in the shapes that they have in contact, zero with the same shapes far apart, machine-learned potential, ±0.1 kcal/mol)

OC=O and ClC(Cl)Cl (chloroform), H···Cl:

| distance (Å) | energy (kcal/mol) |
| --- | --- |
| 2.00 | -1.6 |
| 2.20 | -5.3 |
| 2.40 | -6.1 |
| 2.60 | -5.7 |
| 2.80 | -4.9 |
| 3.10 | -3.6 |
| 3.40 | -2.6 |
| 3.90 | -1.5 |
| 4.40 | -0.9 |
| 5.40 | -0.4 |
| 6.40 | -0.2 |
| 8.40 | -0.1 |

N/C=C/[SiH3] and NC=O (formamide), N···N:

| distance (Å) | energy (kcal/mol) |
| --- | --- |
| 2.64 | -4.5 |
| 2.84 | -7.9 |
| 3.04 | -8.7 |
| 3.24 | -8.3 |
| 3.44 | -7.3 |
| 3.74 | -5.8 |
| 4.04 | -4.4 |
| 4.54 | -2.8 |
| 5.04 | -1.8 |
| 6.04 | -0.9 |
| 7.04 | -0.5 |
| 9.04 | -0.2 |

OCCC1CC1 and CN (methylamine), H···N:

| distance (Å) | energy (kcal/mol) |
| --- | --- |
| 1.52 | -2.6 |
| 1.72 | -6.9 |
| 1.92 | -7.8 |
| 2.12 | -7.3 |
| 2.32 | -6.3 |
| 2.62 | -4.8 |
| 2.92 | -3.5 |
| 3.42 | -2.1 |
| 3.92 | -1.3 |
| 4.92 | -0.6 |
| 5.92 | -0.3 |
| 7.92 | -0.1 |

CCCC#N and c1cnc[nH]1, N···N:

| distance (Å) | energy (kcal/mol) |
| --- | --- |
| 2.61 | -3.9 |
| 2.81 | -6.6 |
| 3.01 | -7.2 |
| 3.21 | -6.9 |
| 3.41 | -6.2 |
| 3.71 | -5.0 |
| 4.01 | -4.0 |
| 4.51 | -2.7 |
| 5.01 | -1.9 |
| 6.01 | -1.0 |
| 7.01 | -0.6 |
| 9.01 | -0.3 |

O (water) and N#Cc1ccccc1 (benzonitrile), H···N:

| distance (Å) | energy (kcal/mol) |
| --- | --- |
| 1.84 | -2.9 |
| 2.04 | -5.1 |
| 2.24 | -5.6 |
| 2.44 | -5.3 |
| 2.64 | -4.8 |
| 2.94 | -3.8 |
| 3.24 | -3.0 |
| 3.74 | -2.0 |
| 4.24 | -1.3 |
| 5.24 | -0.7 |
| 6.24 | -0.4 |
| 8.24 | -0.2 |

C#CCN and Cc1ccccc1 (toluene), N···C:

| distance (Å) | energy (kcal/mol) |
| --- | --- |
| 2.99 | -2.2 |
| 3.19 | -4.0 |
| 3.39 | -4.5 |
| 3.59 | -4.2 |
| 3.79 | -3.7 |
| 4.09 | -2.8 |
| 4.39 | -2.1 |
| 4.89 | -1.2 |
| 5.39 | -0.7 |
| 6.39 | -0.3 |
| 7.39 | -0.1 |
| 9.39 | 0.0 |